Calculated positions (Å) and forces (eV/Å, ±0.009), distorted molecules. Atoms in the order of the SMILES, hydrogens last

## N#C/C=C/C=C\CCO

Energy above the relaxed shape: 0.231 eV

N1: at (-4.425, -1.015, -1.265); force (0.077, -0.011, -0.005)
C2: at (-3.279, -1.182, -1.317); force (-0.073, 0.007, -0.001)
C3: at (-1.872, -1.402, -1.398); force (-0.038, 0.010, 0.005)
C4: at (-1.013, -0.850, -0.522); force (0.028, 0.006, 0.023)
C5: at (0.416, -1.073, -0.601); force (0.002, -0.007, -0.033)
C6: at (1.331, -0.568, 0.245); force (0.025, 0.032, 0.011)
C7: at (1.068, 0.352, 1.395); force (-0.023, -0.050, -0.035)
C8: at (1.320, 1.807, 1.002); force (0.360, 0.236, 1.099)
O9: at (0.404, 2.306, 0.089); force (0.088, -2.172, -3.862)
H10: at (-1.525, -2.039, -2.199); force (0.004, -0.012, -0.014)
H11: at (-1.400, -0.209, 0.258); force (-0.005, 0.002, -0.003)
H12: at (0.758, -1.711, -1.408); force (-0.009, 0.005, -0.003)
H13: at (2.372, -0.808, 0.056); force (-0.023, 0.002, -0.002)
H14: at (1.733, 0.096, 2.223); force (0.003, 0.016, -0.018)
H15: at (0.045, 0.263, 1.756); force (-0.016, 0.003, 0.003)
H16: at (1.163, 2.453, 1.862); force (0.288, -0.142, 0.318)
H17: at (2.356, 1.931, 0.670); force (0.001, -0.004, -0.074)
H18: at (0.538, 1.704, -0.769); force (-0.690, 2.083, 2.592)

Bond to hydrogen, length, relaxed length, force on H away from its neighbour:
C3–H10 1.081 1.081 0.019
C4–H11 1.081 1.081 0.001
C5–H12 1.084 1.084 -0.004
C6–H13 1.085 1.085 -0.022
C7–H14 1.092 1.092 -0.016
C7–H15 1.088 1.088 0.016
C8–H16 1.087 1.087 0.126
C8–H17 1.095 1.095 0.023
O9–H18 1.057 0.961 -3.379

## C[C@H](O)C[C@@H]1CO1

Energy above the relaxed shape: 6.777 eV

C1: at (0.067, -0.373, 2.038); force (0.385, 1.159, 22.335)
C2: at (0.053, -0.583, 0.848); force (-9.103, 7.043, -18.009)
O3: at (0.577, -1.535, 0.319); force (6.250, -10.412, -6.398)
C4: at (0.373, 0.690, 0.009); force (0.606, 4.452, 1.176)
C5: at (0.235, 0.849, -1.534); force (-1.586, -4.897, 2.695)
C6: at (-0.893, 0.123, -2.206); force (5.790, 4.591, -5.896)
O7: at (0.377, -0.638, -2.237); force (-0.374, 2.802, 0.257)
H8: at (-0.526, 0.558, 2.600); force (1.138, -2.716, -2.062)
H9: at (-0.240, -1.476, 2.562); force (0.400, 2.954, -0.750)
H10: at (1.091, -0.261, 2.489); force (-0.310, 0.038, -0.483)
H11: at (-1.195, -0.601, 0.567); force (1.533, -0.014, 0.486)
H12: at (0.663, -1.590, -0.778); force (-0.804, 1.223, 3.897)
H13: at (1.439, 1.087, 0.339); force (-1.648, -0.942, -0.816)
H14: at (-0.317, 1.580, 0.426); force (1.254, -1.720, -0.825)
H15: at (0.804, 1.693, -1.786); force (0.539, 0.618, -1.717)
H16: at (-1.531, -0.348, -1.660); force (-4.409, -2.387, 3.056)
H17: at (-1.166, 0.624, -3.308); force (0.340, -1.791, 3.054)

Bond to hydrogen, length, relaxed length, force on H away from its neighbour:
C1–H8 1.239 1.089 -3.522
C1–H9 1.259 1.089 -2.997
C1–H10 1.125 1.089 -0.472
C2–H11 1.279 1.098 -1.602
O3–H12 1.102 0.964 -4.004
C4–H13 1.184 1.093 -2.026
C4–H14 1.201 1.093 -2.282
C5–H15 1.049 1.085 1.203
C6–H16 0.963 1.082 5.822
C6–H17 1.241 1.081 -3.510